# Calculated isomers (isolated molecules, 298.15 K)

## C8H17N3 (±0.009 eV)

isomer: ΔH relative to the lowest isomer listed (eV)
C=C[C@@H]1C[C@@H](NN)[C@@](C)(N)C1: 0.000
C=C[C@@H]1C[C@H](NN)[C@](C)(N)C1: 0.002
C=C[C@@H]1C[C@@H](NN)[C@](C)(N)C1: 0.012
C=C[C@@H]1C[C@H](NN)[C@@](C)(N)C1: 0.070

## C15H23NSi (±0.03 eV)

C=C[C@@H](N/C=C/[Si](C)(C)C)c1ccc(C)cc1: 0.000
C=Cn1ccc2c1[C@@H]1CCCC[C@]21[Si](C)(C)C: 1.225

## C15H23F3N2O3S (±0.04 eV)

O=C(N[C@@H]1CC[C@@H]2C[C@H](OC(F)(F)F)N[C@]2(S)C1)[C@@H]1CCCOC1: 0.000
FC(F)(F)O[C@@]12CCCCO[C@@H]1[N@@]2C[C@H]1SC[C@@H]2OCCCN[C@@H]21: 2.770